**Vibrations (calculated, isolated molecules, harmonic)**

CC(=O)[C@H]1[C@H](C)[C@@H]1/C(COC(F)F)=N\O, C9H13F2NO3

Frequencies (harmonic, cm-1): 15, 30, 38, 52, 90, 107, 122, 147, 172, 195, 215, 235, 274, 290, 320, 359, 368, 386, 456, 503, 519, 534, 590, 602, 614, 675, 784, 812, 819, 871, 933, 945, 973, 981, 986, 1030, 1050, 1060, 1074, 1087, 1093, 1128, 1150, 1166, 1210, 1220, 1234, 1270, 1282, 1347, 1378, 1388, 1389, 1395, 1422, 1424, 1437, 1472, 1483, 1486, 1502, 1509, 1522, 1702, 1761, 3035, 3040, 3084, 3108, 3110, 3116, 3146, 3156, 3164, 3169, 3171, 3186, 3833
Zero-point energy: 138.7 kcal/mol
Entropy at 298.15 K (vibrations below 60 cm^-1 counted as 60): 534.9 J/(mol K)
Rotational constants (GHz): 1.035, 0.318, 0.278

CC(=O)[C@H]1[C@@H](C(=O)O)c2c(P(C)C)cc3nncnc3c2N[C@H]1C, C16H19N4O3P

Frequencies (harmonic, cm-1): 36, 46, 62, 66, 78, 89, 103, 114, 129, 138, 151, 157, 163, 188, 191, 209, 222, 236, 250, 283, 293, 299, 310, 337, 352, 367, 380, 429, 466, 488, 503, 510, 536, 546, 556, 581, 608, 612, 632, 645, 652, 690, 694, 718, 729, 749, 786, 823, 831, 833, 860, 874, 892, 899, 919, 927, 944, 956, 964, 974, 998, 1020, 1043, 1051, 1078, 1104, 1121, 1146, 1165, 1181, 1192, 1209, 1222, 1264, 1280, 1296, 1317, 1318, 1321, 1333, 1339, 1376, 1383, 1392, 1398, 1407, 1415, 1418, 1458, 1466, 1466, 1474, 1477, 1480, 1483, 1492, 1507, 1516, 1533, 1549, 1612, 1638, 1770, 1806, 3002, 3031, 3034, 3042, 3044, 3049, 3082, 3117, 3117, 3120, 3127, 3130, 3142, 3144, 3164, 3199, 3210, 3588, 3764
Zero-point energy: 212.6 kcal/mol
Entropy at 298.15 K (vibrations below 60 cm^-1 counted as 60): 663.2 J/(mol K)
Rotational constants (GHz): 0.310, 0.198, 0.140